**Heats of reaction (computed, isolated molecules, 298.15 K, from a machine-learned potential, ±0.9 kcal/mol)**

reaction: type; heat of reaction (kcal/mol); ΔG (kcal/mol); log10 K
NCSc1c(Cl)cnc2cccnc12 + Cl (hydrogen chloride) → NCSc1ccnc2cccnc12 + ClCl (chlorine): reverse of the chlorination of the aromatic ring; 27.4; 26.8; -19.6
NCS(=O)c1ccnc2cccnc12 + O (water) → NCSc1ccnc2cccnc12 + OO (hydrogen peroxide): reverse of the oxidation of the sulfur atom with hydrogen peroxide; 51.9; 50.7; -37.1
NCSc1ccnc2cc(Cl)cnc12 + Cl (hydrogen chloride) → NCSc1ccnc2cccnc12 + ClCl (chlorine): reverse of the chlorination of the aromatic ring; 28.1; 27.7; -20.3
NCSc1ccnc2c([N+](=O)[O-])ccnc12 + O (water) → NCSc1ccnc2cccnc12 + O[N+](=O)[O-] (nitric acid): reverse of the nitration of the aromatic ring with nitric acid; 22.0; 21.0; -15.4
NCS(=O)c1nnon1 + O (water) → NCSc1nnon1 + OO (hydrogen peroxide): reverse of the oxidation of the sulfur atom with hydrogen peroxide; 42.6; 41.6; -30.5
NC(Cl)Sc1nnon1 + Cl (hydrogen chloride) → NCSc1nnon1 + ClCl (chlorine): reverse of the chlorination of a saturated carbon; 27.5; 27.2; -19.9
NCc1c(Cl)ccc2c1COCC2C(=O)O + Br (hydrogen bromide) → NCc1c(Br)ccc2c1COCC2C(=O)O + Cl (hydrogen chloride): reverse of the exchange of bromine for chlorine; -1.4; -1.2; 0.9
COC(=O)C1COCc2c1ccc(Br)c2CN + O (water) → NCc1c(Br)ccc2c1COCC2C(=O)O + CO (methanol): reverse of the esterification with methanol; 4.3; 3.5; -2.5
NCc1c(Br)c([N+](=O)[O-])cc2c1COCC2C(=O)O + O (water) → NCc1c(Br)ccc2c1COCC2C(=O)O + O[N+](=O)[O-] (nitric acid): reverse of the nitration of the aromatic ring with nitric acid; 22.5; 21.8; -15.9
NCc1c(Br)c(Cl)cc2c1COCC2C(=O)O + Cl (hydrogen chloride) → NCc1c(Br)ccc2c1COCC2C(=O)O + ClCl (chlorine): reverse of the chlorination of the aromatic ring; 26.5; 25.8; -18.9
NCc1c(NN)ncc2c(C(F)(F)F)ccc([N+](=O)[O-])c12 + O (water) → NCc1c(NN)ncc2c(C(F)(F)F)cccc12 + O[N+](=O)[O-] (nitric acid): reverse of the nitration of the aromatic ring with nitric acid; 24.0; 21.9; -16.1
NCc1c(NN)ncc2c(C(F)(F)F)cc(Cl)cc12 + Cl (hydrogen chloride) → NCc1c(NN)ncc2c(C(F)(F)F)cccc12 + ClCl (chlorine): reverse of the chlorination of the aromatic ring; 28.9; 28.4; -20.8
Cc1cccc2c(CN)c(NN)ncc12 + FC(F)F (fluoroform) → NCc1c(NN)ncc2c(C(F)(F)F)cccc12 + C (methane): reverse of the exchange of groups with methane; -3.6; -1.6; 1.1
NCc1c(NN)nc([N+](=O)[O-])c2c(C(F)(F)F)cccc12 + O (water) → NCc1c(NN)ncc2c(C(F)(F)F)cccc12 + O[N+](=O)[O-] (nitric acid): reverse of the nitration of the aromatic ring with nitric acid; 18.2; 16.1; -11.8